**Calculated bonds broken and formed (gas phase, 298.15 K, bond dissociation enthalpies in kJ/mol, from a machine-learned potential, ±2 kJ/mol)**

C#CCC1C=CCOO1 + Cl → C#CC(Cl)C1C=CCOO1 + [H][H]: ΔH 78 kJ/mol
  broken: C-H in C#CCC1C=CCOO1 378, Cl-H in Cl 431
  formed: C-Cl in C#CC(Cl)C1C=CCOO1 296, H-H in [H][H] 435